# Enthalpies of isomers (calculated, gas phase, 298.15 K)

## C9H12O2 (±0.02 eV)

| isomer | relative enthalpy (eV) |
| --- | --- |
| O=CCC(=O)/C=C/CC1CC1 | 0.348 |
| CC(=O)/C=C(\C(C)=O)C1CC1 | 0.000 |
| C=CCC(=O)CC(=O)C1CC1 | 0.102 |
| CC#C/C=C\[C@@H](O)CC(C)=O | 0.581 |
| COC(=O)CC#CCC1CC1 | 0.941 |

## C11H22BN3O5 (±0.013 eV)

| isomer | relative enthalpy (eV) |
| --- | --- |
| COC(=O)[C@@]1(C(N)=O)NCC[C@@](B(O)O)(N(C)C)[C@H]1C | 0.000 |
| COC(=O)[C@@]1(C(N)=O)NCC[C@@](B(O)O)(N(C)C)[C@@H]1C | 0.130 |
| COC(=O)[C@@]1(C(N)=O)NCC[C@](B(O)O)(N(C)C)[C@H]1C | 0.261 |
| COC(=O)[C@@]1(C(N)=O)NCC[C@](B(O)O)(N(C)C)[C@@H]1C | 0.335 |

## C6H7N3OS2 (±0.01 eV)

| isomer | relative enthalpy (eV) |
| --- | --- |
| CSc1snnc1/C=C\C=N/O | 0.113 |
| CSc1snnc1/C=C/C=N\O | 0.075 |
| CSc1snnc1/C=C\C=N\O | 0.068 |
| CSc1snnc1/C=C/C=N/O | 0.000 |

## C8H15NO (±0.009 eV)

| isomer | relative enthalpy (eV) |
| --- | --- |
| C[C@H]1CC[C@H](C(N)=O)CC1 | 0.000 |
| C[C@H]1CC[C@@H](C(N)=O)CC1 | 0.077 |

## C10H7F4N (±0.011 eV)

| isomer | relative enthalpy (eV) |
| --- | --- |
| F/N=C/C=C\c1ccc(C(F)(F)F)cc1 | 0.112 |
| F/N=C\C=C/c1ccc(C(F)(F)F)cc1 | 0.191 |
| F/N=C/C=C/c1ccc(C(F)(F)F)cc1 | 0.000 |
| F/N=C\C=C\c1ccc(C(F)(F)F)cc1 | 0.010 |

## C8H12O3 (±0.009 eV)

| isomer | relative enthalpy (eV) |
| --- | --- |
| CC[C@@H]1COC(=O)[C@@H]1[C@H]1CO1 | 0.060 |
| CC[C@@H]1COC(=O)[C@@H]1[C@@H]1CO1 | 0.037 |
| CC[C@@H]1COC(=O)[C@H]1[C@H]1CO1 | 0.025 |
| CC[C@@H]1COC(=O)[C@H]1[C@@H]1CO1 | 0.000 |